Geometry, computed (isolated molecules, Å, at the energy minimum)

**NCC(=O)NCCl, C3H7ClN2O**

Rotational constants (GHz): 3.796, 1.157, 1.001

14
NCC(=O)NCCl C3H7ClN2O
C 0.595 -0.266 -0.509
H 1.244 0.324 2.646
C -0.396 0.292 -1.516
N -1.634 0.746 -0.890
H -2.099 1.428 -1.471
N 0.380 0.139 0.776
H -0.522 -0.473 -2.282
H -2.276 -0.025 -0.770
H -0.483 0.631 0.944
H 2.093 -0.732 1.468
H 0.093 1.145 -1.986
O 1.522 -0.973 -0.847
Cl 0.348 -1.842 2.593
C 1.135 -0.395 1.844

**NCC(=O)NCOC(F)(F)F, C4H7F3N2O2**

Rotational constants (GHz): 2.078, 0.568, 0.507

18
NCC(=O)NCOC(F)(F)F C4H7F3N2O2
C 2.431 0.473 1.395
H 1.938 -1.326 -0.212
F 1.402 0.032 2.141
C 1.473 -0.408 -0.558
C -0.773 0.162 -1.258
H 1.685 -0.230 -1.605
C -2.242 0.084 -0.877
O -0.409 0.698 -2.285
F 3.387 -0.459 1.502
N 0.070 -0.455 -0.382
H -2.428 0.568 1.106
H -3.339 -0.702 0.664
O 2.084 0.711 0.129
H -2.694 1.025 -1.189
F 2.880 1.590 1.932
H -2.673 -0.701 -1.499
H -0.347 -0.803 0.467
N -2.443 -0.260 0.527

**NCC(=O)NCc1ccc(Cl)cc1, C9H11ClN2O**

Rotational constants (GHz): 1.615, 0.279, 0.274

24
NCC(=O)NCc1ccc(Cl)cc1 C9H11ClN2O
N 2.331 -0.997 2.630
H 2.905 -1.569 0.707
C -1.261 -0.525 0.678
C -1.199 0.455 -0.465
O 0.492 -2.601 -0.040
C -1.661 1.758 -0.314
H 2.381 -2.931 1.678
N 0.038 -0.795 1.263
H -0.291 -0.945 -1.811
H 2.033 -1.464 3.475
C 2.193 -1.876 1.473
H -1.918 -0.145 1.458
H -1.944 3.684 -1.244
H -0.155 0.674 -3.696
C -0.571 0.968 -2.744
C 0.821 -1.800 0.821
H -1.652 -1.480 0.332
C -1.585 2.673 -1.360
H -2.089 2.069 0.631
C -1.039 2.265 -2.567
Cl -0.941 3.391 -3.879
H 0.472 -0.147 1.902
C -0.654 0.068 -1.691
H 3.295 -0.731 2.764